Relaxed molecules: calculated positions (Å); atoms in the order of the SMILES, hydrogens last

atom  x (Å)   y (Å)   z (Å)
C1    3.175   0.752   2.601
P2    1.345   0.647   2.527
C3    0.942   2.438   2.479
C4    1.104   0.196   0.802
C5    0.314   -0.835  0.449
O6    -0.346  -1.611  1.346
C7    0.063   -1.264  -0.961
C8    -1.240  -0.738  -1.602
C9    -1.326  -1.335  -3.006
C10   -2.467  -1.165  -0.800
C11   -1.201  0.785   -1.709
H12   3.597   -0.247  2.512
H13   3.571   1.377   1.799
H14   3.480   1.170   3.560
H15   1.480   2.946   1.676
H16   -0.128  2.564   2.323
H17   1.207   2.896   3.430
H18   1.596   0.748   0.008
H19   -0.138  -1.279  2.233
H20   0.045   -2.356  -0.982
H21   0.902   -0.932  -1.576
H22   -2.224  -0.983  -3.515
H23   -0.463  -1.046  -3.606
H24   -1.364  -2.423  -2.965
H25   -2.501  -2.248  -0.683
H26   -3.375  -0.847  -1.316
H27   -2.466  -0.723  0.195
H28   -0.339  1.112   -2.293
H29   -1.140  1.250   -0.725
H30   -2.102  1.149   -2.203

SMILES: CP(C)/C=C(\O)CC(C)(C)C

---

atom  x (Å)   y (Å)   z (Å)
C1    2.551   -0.287  2.556
O2    2.584   0.780   1.592
S3    1.307   1.712   1.525
O4    0.863   1.978   2.852
O5    1.677   2.756   0.639
C6    0.122   0.680   0.741
C7    -0.877  0.081   1.497
C8    -1.801  -0.735  0.852
C9    -1.717  -0.942  -0.518
C10   -0.710  -0.335  -1.274
C11   -0.618  -0.574  -2.760
N12   -1.945  -0.582  -3.369
C13   0.210   0.485   -0.636
H14   1.781   -1.009  2.289
H15   2.367   0.114   3.548
H16   3.529   -0.750  2.503
H17   -0.933  0.274   2.559
H18   -2.593  -1.202  1.421
H19   -2.442  -1.562  -1.025
H20   0.065   0.166   -3.189
H21   -0.173  -1.555  -2.935
H22   -1.880  -0.826  -4.349
H23   -2.354  0.342   -3.322
H24   0.987   0.989   -1.195

SMILES: COS(=O)(=O)c1cccc(CN)c1